A relaxed molecule, computed positions (Å). Atoms in the order of the SMILES, hydrogens last

atom x y z
O1 -0.303 -0.823 -1.991
C2 -0.808 -0.744 -0.901
O3 -2.070 -1.085 -0.632
C4 -0.049 -0.267 0.325
C5 0.771 -1.412 0.898
F6 -0.046 -2.491 1.175
N7 0.890 0.787 -0.030
C8 0.383 2.091 0.065
F9 0.154 2.402 1.360
F10 -0.831 2.242 -0.558
H11 -2.456 -1.407 -1.457
H12 -0.749 0.094 1.074
H13 1.252 -1.087 1.817
H14 1.525 -1.730 0.176
H15 1.268 0.618 -0.954
H16 1.072 2.812 -0.367

Bonds of each atom but hydrogen, with their lengths:
O1: C2 1.204
C2: O1 1.204, O3 1.335, C4 1.519
O3: C2 1.335, H11 0.966
C4: C2 1.519, C5 1.520, N7 1.456, H12 1.087
C5: C4 1.520, F6 1.381, H13 1.087, H14 1.091
F6: C5 1.381
N7: C4 1.456, C8 1.402, H15 1.013
C8: N7 1.402, F9 1.351, F10 1.373, H16 1.087
F9: C8 1.351
F10: C8 1.373

Double bond: O1=C2

SMILES: O=C(O)[C@@H](CF)NC(F)F